Conformers (computed, gas phase, atoms numbered as in the SMILES, hydrogens last, ±0.4 kJ/mol)

NC[C@@H]1CO[C@@H]2NCC[C@@H]12:

| conformer | shape | energy above the lowest (kJ/mol) |
| --- | --- | --- |
| 1 | H11-N1-C2-C3 -64°; N1-C2-C3-C4 -178° | 0.0 |
| 2 | H11-N1-C2-C3 -67°; N1-C2-C3-C4 -61° | 0.5 |
| 3 | H11-N1-C2-C3 61°; N1-C2-C3-C4 180° | 1.3 |
| 4 | H11-N1-C2-C3 61°; N1-C2-C3-C4 -63° | 2.9 |
| 5 | H11-N1-C2-C3 175°; N1-C2-C3-C4 -59° | 4.2 |

NC[C@@H]1CO[C@@H]2NCC[C@H]12:

| conformer | shape | energy above the lowest (kJ/mol) |
| --- | --- | --- |
| 1 | H11-N1-C2-C3 175°; N1-C2-C3-C4 -179° | 0.0 |
| 2 | H11-N1-C2-C3 178°; N1-C2-C3-C4 -63° | 0.3 |
| 3 | H11-N1-C2-C3 -59°; N1-C2-C3-C4 -180° | 0.8 |
| 4 | H11-N1-C2-C3 65°; N1-C2-C3-C4 178° | 7.6 |
| 5 | H11-N1-C2-C3 176°; N1-C2-C3-C4 -62° | 7.8 |

NC[C@@H]1CO[C@H]2NCC[C@@H]12:

| conformer | shape | energy above the lowest (kJ/mol) |
| --- | --- | --- |
| 1 | H11-N1-C2-C3 178°; N1-C2-C3-C4 -61° | 0.0 |
| 2 | H11-N1-C2-C3 177°; N1-C2-C3-C4 -177° | 0.7 |
| 3 | H11-N1-C2-C3 170°; N1-C2-C3-C4 -68° | 3.5 |
| 4 | H11-N1-C2-C3 78°; N1-C2-C3-C4 60° | 4.5 |
| 5 | H11-N1-C2-C3 -55°; N1-C2-C3-C4 -68° | 4.7 |

NC[C@@H]1CO[C@H]2NCC[C@H]12:

| conformer | shape | energy above the lowest (kJ/mol) |
| --- | --- | --- |
| 1 | H11-N1-C2-C3 -67°; N1-C2-C3-C4 -62° | 0.0 |
| 2 | H11-N1-C2-C3 -64°; N1-C2-C3-C4 -171° | 0.6 |
| 3 | H11-N1-C2-C3 -53°; N1-C2-C3-C4 -172° | 5.4 |
| 4 | H11-N1-C2-C3 -175°; N1-C2-C3-C4 -68° | 6.7 |
| 5 | H11-N1-C2-C3 60°; N1-C2-C3-C4 58° | 9.7 |

C=C(Br)CO/C=C/CC:

| conformer | shape | energy above the lowest (kJ/mol) |
| --- | --- | --- |
| 1 | C1-C2-C4-O5 0°; C2-C4-O5-C6 -179°; C4-O5-C6-C7 -1°; C6-C7-C8-C9 117° | 0.0 |
| 2 | C1-C2-C4-O5 6°; C2-C4-O5-C6 82°; C4-O5-C6-C7 -6°; C6-C7-C8-C9 120° | 0.4 |
| 3 | C1-C2-C4-O5 6°; C2-C4-O5-C6 82°; C4-O5-C6-C7 -7°; C6-C7-C8-C9 -115° | 0.7 |
| 4 | C1-C2-C4-O5 -1°; C2-C4-O5-C6 180°; C4-O5-C6-C7 0°; C6-C7-C8-C9 0° | 2.4 |
| 5 | C1-C2-C4-O5 5°; C2-C4-O5-C6 82°; C4-O5-C6-C7 -7°; C6-C7-C8-C9 1° | 3.0 |

CC(C)(C)c1nnc(CC[C@@H]2C[C@@]3(O)OCN[C@@H](NO)[C@@H]3N2)o1:

| conformer | shape | energy above the lowest (kJ/mol) |
| --- | --- | --- |
| 1 | C1-C2-C5-N6 -131°; N7-C8-C9-C10 107°; C8-C9-C10-C11 -58°; C9-C10-C11-C12 -179°; C12-C13-O14-H40 -77°; C12 on C13 equatorial; O14 on C13 axial; N19 on C18 equatorial; N22 on C21 equatorial; hydrogen bond O14-H···N22 2.21 Å | 0.0 |
| 2 | C1-C2-C5-N6 120°; N7-C8-C9-C10 119°; C8-C9-C10-C11 -61°; C9-C10-C11-C12 -70°; C12-C13-O14-H40 -73°; C12 on C13 equatorial; O14 on C13 axial; N19 on C18 equatorial; N22 on C21 equatorial; hydrogen bond O14-H···N22 2.15 Å | 7.0 |
| 3 | C1-C2-C5-N6 5°; N7-C8-C9-C10 -39°; C8-C9-C10-C11 -72°; C9-C10-C11-C12 75°; C12-C13-O14-H40 -72°; C12 on C13 equatorial; O14 on C13 axial; N19 on C18 equatorial; N22 on C21 equatorial; hydrogen bond O14-H···N22 2.21 Å | 10.5 |
| 4 | C1-C2-C5-N6 120°; N7-C8-C9-C10 104°; C8-C9-C10-C11 -89°; C9-C10-C11-C12 61°; C12-C13-O14-H40 39°; C12 on C13 equatorial; O14 on C13 axial; N19 on C18 equatorial; N22 on C21 equatorial; hydrogen bond O14-H···N7 1.95 Å | 15.8 |
| 5 | C1-C2-C5-N6 176°; N7-C8-C9-C10 5°; C8-C9-C10-C11 -177°; C9-C10-C11-C12 -68°; C12-C13-O14-H40 -71°; C12 on C13 equatorial; O14 on C13 axial; N19 on C18 equatorial; N22 on C21 equatorial; hydrogen bond O14-H···N22 2.16 Å | 15.9 |